Proton affinities of CS(=O)(=O)CC=Cc1cccc(CN)c1, computed (gas phase, 298.15 K, machine-learned potential, ±0.03 eV):

ion formed                       atom  proton affinity (eV)
CS(=O)(=O)CC=Cc1cccc(C[NH3+])c1  N     10.186